# Reaction enthalpies from bond strengths, computed (gas phase, 298.15 K, bond dissociation enthalpies in kcal/mol, ±0.5 kcal/mol)

O=CC(CC1CO1)[N+](=O)[O-] + water, O -> O=CC(O)CC1CO1 + O=[NH+][O-]
Broken: C-N in O=CC(CC1CO1)[N+](=O)[O-] 49.0, O-H in water, O 118.6
Formed: C-O in O=CC(O)CC1CO1 87.5, N-H in O=[NH+][O-] 70.4
ΔH = 167.6 - 157.9 = 9.7 kcal/mol

O=C(CO)OCO + chlorine, ClCl -> hydrogen chloride, Cl + O=C(OCO)C(O)Cl
Broken: H-C in O=C(CO)OCO 84.2, Cl-Cl in chlorine, ClCl 57.8
Formed: H-Cl in hydrogen chloride, Cl 103.0, C-Cl in O=C(OCO)C(O)Cl 68.7
ΔH = 142.0 - 171.7 = -29.7 kcal/mol

COC(=O)C(=O)CCC(=O)[SiH3] + hydrogen peroxide, OO -> O=C(O)[SiH3] + COC(=O)C(=O)CCO
Broken: C-C in COC(=O)C(=O)CCC(=O)[SiH3] 76.1, O-O in hydrogen peroxide, OO 50.1
Formed: C-O in O=C(O)[SiH3] 101.9, C-O in COC(=O)C(=O)CCO 95.5
ΔH = 126.2 - 197.4 = -71.2 kcal/mol

NC(C=O)C(=O)OCCl + hydrogen peroxide, OO -> hydroxylamine, NO + O=CC(O)C(=O)OCCl
Broken: N-C in NC(C=O)C(=O)OCCl 79.3, O-O in hydrogen peroxide, OO 50.1
Formed: N-O in hydroxylamine, NO 63.6, C-O in O=CC(O)C(=O)OCCl 87.1
ΔH = 129.4 - 150.7 = -21.3 kcal/mol

O=CN(CBr)CCc1ccccc1 + hydrogen, [H][H] -> ethylbenzene, CCc1ccccc1 + O=CNCBr
Broken: C-N in O=CN(CBr)CCc1ccccc1 100.8, H-H in hydrogen, [H][H] 104.1
Formed: C-H in ethylbenzene, CCc1ccccc1 101.8, N-H in O=CNCBr 111.6
ΔH = 204.9 - 213.4 = -8.5 kcal/mol